Reaction thermochemistry (calculated, isolated molecules, 298.15 K, machine-learned potential, ±0.03 eV):

{"reaction": "Cc1nc([N+](=O)[O-])co1 + O[N+](=O)[O-] → Cc1nc([N+](=O)[O-])c([N+](=O)[O-])o1 + O", "type": "nitration of the aromatic ring with nitric acid", "delta_h_ev": -0.602}